Enthalpies of homolysis, calculated (isolated molecules, 298.15 K, some bonds left out, ±0.5 kcal/mol):

CN(C)CC(Br)CO

bond  radicals formed                             enthalpy of homolysis (kcal/mol)
O-H   CN(C)CC(Br)C[O] + [H] (hydrogen atom)       108.2
C-H   CN(C)C[C](Br)CO + [H] (hydrogen atom)       98.7
C-O   [CH2]C(Br)CN(C)C + [OH] (hydroxyl radical)  95.5
C-H   [CH2]N(C)CC(Br)CO + [H] (hydrogen atom)     94.4
C-C   CN(C)C[CH]Br + [CH2]O                       89.5
C-C   [CH2]N(C)C + OC[CH]Br                       84.3
C-N   [CH3] (methyl radical) + C[N]CC(Br)CO       79.3
C-N   C[N]C + [CH2]C(Br)CO                        78.8
C-Br  CN(C)C[CH]CO + [Br] (bromine atom)          71.7

C=CC(OC=CN)C(F)F

bond  radicals formed                             enthalpy of homolysis (kcal/mol)
C-F   C=CC([CH]F)OC=CN + [F] (fluorine atom)      121.0
C-H   [CH]=CC(OC=CN)C(F)F + [H] (hydrogen atom)   112.0
C-H   C=CC(O[C]=CN)C(F)F + [H] (hydrogen atom)    111.0
C-H   C=[C]C(OC=CN)C(F)F + [H] (hydrogen atom)    110.4
C-H   C=CC(OC=[C]N)C(F)F + [H] (hydrogen atom)    106.5
C-H   C=CC(OC=CN)[C](F)F + [H] (hydrogen atom)    102.7
C-N   [CH]=COC(C=C)C(F)F + [NH2] (amino radical)  102.4
C-O   C=CC([O])C(F)F + [CH]=CN                    101.6
C-C   [CH]=C (vinyl radical) + NC=CO[CH]C(F)F     96.9
N-H   C=CC(OC=C[NH])C(F)F + [H] (hydrogen atom)   84.9
C-H   C=C[C](OC=CN)C(F)F + [H] (hydrogen atom)    84.7
C-C   C=C[CH]OC=CN + F[CH]F                       75.4
C-O   C=C[CH]C(F)F + NC=C[O]                      35.3